Proton affinities, calculated (gas phase, 298.15 K, from a machine-learned potential, ±0.017 eV)

CS(=O)C=O

ion formed	atom	proton affinity (eV)
CS(=[OH+])C=O	O	8.722

C[Si](C)(C)C=O

ion formed	atom	proton affinity (eV)
C[Si](C)(C)C=[OH+]	O	8.483

N#CC=O

ion formed	atom	proton affinity (eV)
[NH+]#CC=O	N	7.337
N#CC=[OH+]	O	6.759